Bond dissociation enthalpy by substituent, calculated (gas phase, 298.15 K, ±0.5 kcal/mol):

| substituent | molecule | product | bond dissociation enthalpy (kcal/mol) |
| --- | --- | --- | --- |
| tert-butyl | COc1cc(C(C)(C)C)[nH]n1 | COc1[c]c(C(C)(C)C)[nH]n1 + [H] | 121.3 |
| isopropyl | COc1cc(C(C)C)[nH]n1 | COc1[c]c(C(C)C)[nH]n1 + [H] | 121.5 |
| amino | COc1cc(N)[nH]n1 | COc1[c]c(N)[nH]n1 + [H] | 121.8 |
| carboxy | COc1cc(C(=O)O)[nH]n1 | COc1[c]c(C(=O)O)[nH]n1 + [H] | 122.7 |
| cyano | COc1cc(C#N)[nH]n1 | COc1[c]c(C#N)[nH]n1 + [H] | 123.0 |

| substituent | molecule | product | bond dissociation enthalpy (kcal/mol) |
| --- | --- | --- | --- |
| tert-butyl | CC(C)(C)c1ccc2cc(O)oc2c1 | CC(C)(C)c1ccc2[c]c(O)oc2c1 + [H] | 121.7 |
| fluoro | Oc1cc2ccc(F)cc2o1 | Oc1[c]c2ccc(F)cc2o1 + [H] | 122.0 |
| ethynyl | C#Cc1ccc2cc(O)oc2c1 | C#Cc1ccc2[c]c(O)oc2c1 + [H] | 122.0 |
| methoxycarbonyl | COC(=O)c1ccc2cc(O)oc2c1 | COC(=O)c1ccc2[c]c(O)oc2c1 + [H] | 122.0 |
| cyano | N#Cc1ccc2cc(O)oc2c1 | N#Cc1ccc2[c]c(O)oc2c1 + [H] | 122.3 |

| substituent | molecule | product | bond dissociation enthalpy (kcal/mol) |
| --- | --- | --- | --- |
| carbamoyl | NCN1CC(C(N)=O)CC1=O | NCN1C[C](C(N)=O)CC1=O + [H] | 91.9 |
| acetamido | CC(=O)NC1CC(=O)N(CN)C1 | CC(=O)N[C]1CC(=O)N(CN)C1 + [H] | 93.2 |
| nitro | NCN1CC([N+](=O)[O-])CC1=O | NCN1C[C]([N+](=O)[O-])CC1=O + [H] | 93.8 |
| bromo | NCN1CC(Br)CC1=O | NCN1C[C](Br)CC1=O + [H] | 96.9 |
| fluoro | NCN1CC(F)CC1=O | NCN1C[C](F)CC1=O + [H] | 100.1 |